Bond lengths and angles (calculated, gas phase, atoms numbered as in the SMILES, hydrogens last)

**CN(C)[C@H]1C[C@@H](OCOC(F)(F)F)[C@@H](Oc2ccccc2)C1**

| bond | length (Å) |
| --- | --- |
| C1-N2 | 1.454 |
| N2-C3 | 1.454 |
| N2-C4 | 1.456 |
| C4-C5 | 1.528 |
| C5-C6 | 1.514 |
| C6-O7 | 1.416 |
| O7-C8 | 1.369 |
| C8-O9 | 1.451 |
| O9-C10 | 1.333 |
| C10-F11 | 1.320 |
| C10-F12 | 1.345 |
| C10-F13 | 1.339 |
| C6-C14 | 1.532 |
| C14-O15 | 1.421 |
| O15-C16 | 1.363 |
| C16:C17 | 1.396 |
| C17:C18 | 1.385 |
| C18:C19 | 1.394 |
| C19:C20 | 1.386 |
| C20:C21 | 1.395 |
| C14-C22 | 1.537 |
| C22-C4 | 1.547 |
| C21:C16 | 1.392 |

| angle | value (degrees) |
| --- | --- |
| C1-N2-C3 | 109.1 |
| C1-N2-C4 | 111.1 |
| C3-N2-C4 | 110.3 |
| N2-C4-C5 | 113.4 |
| N2-C4-C22 | 111.9 |
| C5-C4-C22 | 104.4 |
| C4-C5-C6 | 102.4 |
| C5-C6-O7 | 110.0 |
| C5-C6-C14 | 103.8 |
| O7-C6-C14 | 115.9 |
| C6-O7-C8 | 115.0 |
| O7-C8-O9 | 109.1 |
| C8-O9-C10 | 115.9 |
| O9-C10-F11 | 108.8 |

**C#C[C@H](Oc1nc(/C=N\O)no1)c1cncc(CN)c1[N+](=O)[O-]**

| bond | length (Å) |
| --- | --- |
| C1#C2 | 1.203 |
| C2-C3 | 1.456 |
| C3-O4 | 1.463 |
| O4-C5 | 1.310 |
| C5:N6 | 1.296 |
| N6:C7 | 1.376 |
| C7-C8 | 1.456 |
| C8=N9 | 1.286 |
| N9-O10 | 1.360 |
| C7:N11 | 1.310 |
| N11:O12 | 1.407 |
| C3-C13 | 1.514 |
| C13:C14 | 1.394 |
| C14:N15 | 1.330 |
| N15:C16 | 1.331 |
| C16:C17 | 1.396 |
| C17-C18 | 1.513 |
| C18-N19 | 1.456 |
| C17:C20 | 1.392 |
| C20-N21 | 1.468 |
| N21=O22 | 1.222 |
| N21-O23 | 1.220 |
| O12:C5 | 1.329 |
| C20:C13 | 1.392 |

| angle | value (degrees) |
| --- | --- |
| C1-C2-C3 | 178.9 |
| C2-C3-O4 | 106.1 |
| C2-C3-C13 | 112.1 |
| O4-C3-C13 | 109.1 |
| C3-O4-C5 | 113.1 |
| O4-C5-N6 | 128.6 |
| O4-C5-O12 | 115.8 |
| N6-C5-O12 | 115.6 |
| C5-N6-C7 | 101.1 |
| N6-C7-C8 | 121.8 |
| N6-C7-N11 | 114.4 |
| C8-C7-N11 | 123.8 |
| C7-C8-N9 | 127.8 |
| C8-N9-O10 | 118.5 |

**CC[C@H]1CC[C@H]2CCCS[C@H]2C1**

| bond | length (Å) |
| --- | --- |
| C1-C2 | 1.523 |
| C2-C3 | 1.526 |
| C3-C4 | 1.526 |
| C4-C5 | 1.525 |
| C5-C6 | 1.531 |
| C6-C7 | 1.530 |
| C7-C8 | 1.525 |
| C8-C9 | 1.520 |
| C9-S10 | 1.807 |
| S10-C11 | 1.815 |
| C11-C12 | 1.527 |
| C12-C3 | 1.530 |
| C11-C6 | 1.533 |

| angle | value (degrees) |
| --- | --- |
| C1-C2-C3 | 114.4 |
| C2-C3-C4 | 110.7 |
| C2-C3-C12 | 112.1 |
| C4-C3-C12 | 110.1 |
| C3-C4-C5 | 112.1 |
| C4-C5-C6 | 112.7 |
| C5-C6-C7 | 111.7 |
| C5-C6-C11 | 108.9 |
| C7-C6-C11 | 113.0 |
| C6-C7-C8 | 113.3 |
| C7-C8-C9 | 111.9 |
| C8-C9-S10 | 112.2 |
| C9-S10-C11 | 99.3 |
| S10-C11-C12 | 112.7 |

**CC[C@H]1CC[C@@H]2CCCS[C@@H]2C1**

| bond | length (Å) |
| --- | --- |
| C1-C2 | 1.523 |
| C2-C3 | 1.526 |
| C3-C4 | 1.527 |
| C4-C5 | 1.524 |
| C5-C6 | 1.526 |
| C6-C7 | 1.530 |
| C7-C8 | 1.526 |
| C8-C9 | 1.520 |
| C9-S10 | 1.807 |
| S10-C11 | 1.820 |
| C11-C12 | 1.528 |
| C12-C3 | 1.528 |
| C11-C6 | 1.532 |

| angle | value (degrees) |
| --- | --- |
| C1-C2-C3 | 114.3 |
| C2-C3-C4 | 110.7 |
| C2-C3-C12 | 111.8 |
| C4-C3-C12 | 109.7 |
| C3-C4-C5 | 112.1 |
| C4-C5-C6 | 111.0 |
| C5-C6-C7 | 113.3 |
| C5-C6-C11 | 111.1 |
| C7-C6-C11 | 112.1 |
| C6-C7-C8 | 114.5 |
| C7-C8-C9 | 111.7 |
| C8-C9-S10 | 112.1 |
| C9-S10-C11 | 97.9 |
| S10-C11-C12 | 108.7 |

**CC(=O)O[SiH2]CCC#N**

| bond | length (Å) |
| --- | --- |
| C1-C2 | 1.492 |
| C2=O3 | 1.207 |
| C2-O4 | 1.352 |
| O4-Si5 | 1.678 |
| Si5-C6 | 1.867 |
| C6-C7 | 1.537 |
| C7-C8 | 1.465 |
| C8#N9 | 1.156 |

| angle | value (degrees) |
| --- | --- |
| C1-C2-O3 | 126.0 |
| C1-C2-O4 | 113.0 |
| O3-C2-O4 | 121.0 |
| C2-O4-Si5 | 117.0 |
| O4-Si5-C6 | 112.1 |
| Si5-C6-C7 | 115.2 |
| C6-C7-C8 | 112.4 |
| C7-C8-N9 | 179.0 |